## Calculated enthalpies of homolysis (isolated molecules, 298.15 K, from a machine-learned potential, ±0.02 eV)

### CC(C)(C)c1cscc1Cl

bond: radicals formed | enthalpy of homolysis (eV)
C-H: CC(C)(C)c1cs[c]c1Cl + [H] (hydrogen atom) | 5.165
C-H: CC(C)(C)c1[c]scc1Cl + [H] (hydrogen atom) | 5.061
C-C: C[C](C)C (tert-butyl radical) + Clc1[c]csc1 | 4.473
C-H: [CH2]C(C)(C)c1cscc1Cl + [H] (hydrogen atom) | 4.420
C-Cl: CC(C)(C)c1[c]csc1 + [Cl] (chlorine atom) | 4.165
C-C: [CH3] (methyl radical) + C[C](C)c1cscc1Cl | 3.402

### NCN=CF

C-F: [CH]=NCN + [F] (fluorine atom) | 5.131
C-H: NCN=[C]F + [H] (hydrogen atom) | 4.492
N-H: [NH]CN=CF + [H] (hydrogen atom) | 4.400
C-N: [CH2]N + [N]=CF | 3.465
C-H: N[CH]N=CF + [H] (hydrogen atom) | 3.452
C-N: [NH2] (amino radical) + [CH2]N=CF | 3.386

### COCC(N)(C#N)c1ccc(N)cc1

C-H: COCC(N)(C#N)c1c[c]c(N)cc1 + [H] (hydrogen atom) | 4.921
C-H: COCC(N)(C#N)c1[c]cc(N)cc1 + [H] (hydrogen atom) | 4.909
C-N: COCC(N)(C#N)c1cc[c]cc1 + [NH2] (amino radical) | 4.549
N-H: COCC([NH])(C#N)c1ccc(N)cc1 + [H] (hydrogen atom) | 4.523
C-C: COC[C](N)c1ccc(N)cc1 + [C]#N | 4.418
C-H: [CH2]OCC(N)(C#N)c1ccc(N)cc1 + [H] (hydrogen atom) | 4.212
C-H: CO[CH]C(N)(C#N)c1ccc(N)cc1 + [H] (hydrogen atom) | 4.211
N-H: COCC(N)(C#N)c1ccc([NH])cc1 + [H] (hydrogen atom) | 3.982
C-O: C[O] (methoxy radical) + [CH2]C(N)(C#N)c1ccc(N)cc1 | 3.825
C-C: COC[C](N)C#N + Nc1cc[c]cc1 | 3.815
C-O: [CH3] (methyl radical) + N#CC(N)(C[O])c1ccc(N)cc1 | 3.651
C-N: COC[C](C#N)c1ccc(N)cc1 + [NH2] (amino radical) | 2.957
C-C: [CH2]OC + N#C[C](N)c1ccc(N)cc1 | 2.756

### NC(=O)C1SCCC1O

N-H: [NH]C(=O)C1SCCC1O + [H] (hydrogen atom) | 4.950
O-H: NC(=O)C1SCCC1[O] + [H] (hydrogen atom) | 4.692
C-N: [NH2] (amino radical) + O=[C]C1SCCC1O | 4.448
C-H: NC(=O)C1SC[CH]C1O + [H] (hydrogen atom) | 4.353
C-O: NC(=O)C1[CH]CCS1 + [OH] (hydroxyl radical) | 4.198
C-H: NC(=O)C1S[CH]CC1O + [H] (hydrogen atom) | 4.035
C-H: NC(=O)C1SCC[C]1O + [H] (hydrogen atom) | 4.016
C-H: NC(=O)[C]1SCCC1O + [H] (hydrogen atom) | 3.673
C-C: N[C]=O + OC1[CH]SCC1 | 3.485

### C=COCSC

C-H: [CH]=COCSC + [H] (hydrogen atom) | 4.872
C-H: C=[C]OCSC + [H] (hydrogen atom) | 4.732
C-O: [CH]=C (vinyl radical) + CSC[O] | 4.259
C-H: [CH2]SCOC=C + [H] (hydrogen atom) | 4.112
C-H: C=CO[CH]SC + [H] (hydrogen atom) | 4.050
C-S: C=COC[S] + [CH3] (methyl radical) | 3.195
C-S: [CH2]OC=C + C[S] | 3.089
C-O: C=C[O] + [CH2]SC | 2.497

### Cc1cccc(-c2ccco2)c1

C-C: Cc1c[c]ccc1 + [c]1ccco1 | 5.530
C-H: Cc1cccc(-c2c[c]co2)c1 + [H] (hydrogen atom) | 5.199
C-H: Cc1cccc(-c2cc[c]o2)c1 + [H] (hydrogen atom) | 5.198
C-H: Cc1cccc(-c2[c]cco2)c1 + [H] (hydrogen atom) | 5.187
C-H: Cc1cc[c]c(-c2ccco2)c1 + [H] (hydrogen atom) | 4.902
C-H: Cc1[c]ccc(-c2ccco2)c1 + [H] (hydrogen atom) | 4.898
C-H: Cc1[c]c(-c2ccco2)ccc1 + [H] (hydrogen atom) | 4.885
C-H: Cc1c[c]cc(-c2ccco2)c1 + [H] (hydrogen atom) | 4.884
C-C: [CH3] (methyl radical) + [c]1cccc(-c2ccco2)c1 | 4.478
C-H: [CH2]c1cccc(-c2ccco2)c1 + [H] (hydrogen atom) | 3.889